Reaction enthalpies from bond strengths (calculated, isolated molecules, 298.15 K, bond dissociation enthalpies in kcal/mol, ±0.6 kcal/mol)

CCNC(=O)OCOC + hydrogen chloride (Cl) → COCOC(=O)NCCl + methane (C): ΔH 3.3 kcal/mol
  broken: C-C in CCNC(=O)OCOC 84.2, Cl-H in hydrogen chloride (Cl) 103.0
  formed: C-Cl in COCOC(=O)NCCl 79.2, C-H in methane (C) 104.7

CC(=O)NCC(=O)Nc1cccc(C(F)(F)F)c1 + hydrogen peroxide (OO) → CC(=O)NCC(=O)O + ONc1cccc(C(F)(F)F)c1: ΔH -23.0 kcal/mol
  broken: C-N in CC(=O)NCC(=O)Nc1cccc(C(F)(F)F)c1 88.8, O-O in hydrogen peroxide (OO) 50.1
  formed: C-O in CC(=O)NCC(=O)O 110.7, N-O in ONc1cccc(C(F)(F)F)c1 51.2